**Conformers, computed (isolated molecules, atoms numbered as in the SMILES, hydrogens last, machine-learned potential, ±0.4 kJ/mol)**

C=C/C=C/S[C@@H](C=C)B(O)O

conformer: shape, ΔE (kJ/mol)
- 1: C1-C2-C3-C4 -180°; C3-C4-S5-C6 152°; C4-S5-C6-C7 55°; S5-C6-C7-C8 -124°; S5-C6-B9-O10 143°, 0.00
- 2: C1-C2-C3-C4 -180°; C3-C4-S5-C6 -151°; C4-S5-C6-C7 52°; S5-C6-C7-C8 -125°; S5-C6-B9-O10 144°, 1.32
- 3: C1-C2-C3-C4 179°; C3-C4-S5-C6 -145°; C4-S5-C6-C7 -177°; S5-C6-C7-C8 -123°; S5-C6-B9-O10 149°, 2.69
- 4: C1-C2-C3-C4 180°; C3-C4-S5-C6 -159°; C4-S5-C6-C7 57°; S5-C6-C7-C8 14°; S5-C6-B9-O10 -33°, 2.86

C=C/C=C\S[C@@H](C=C)C(=O)OC

- 1: C1-C2-C3-C4 176°; C3-C4-S5-C6 150°; C4-S5-C6-C7 -58°; S5-C6-C7-C8 -111°; S5-C6-C9-O10 -88°, 0.00
- 2: C1-C2-C3-C4 178°; C3-C4-S5-C6 172°; C4-S5-C6-C7 -59°; S5-C6-C7-C8 121°; S5-C6-C9-O10 -80°, 1.14
- 3: C1-C2-C3-C4 -176°; C3-C4-S5-C6 -161°; C4-S5-C6-C7 -62°; S5-C6-C7-C8 119°; S5-C6-C9-O10 -81°, 1.15
- 4: C1-C2-C3-C4 176°; C3-C4-S5-C6 148°; C4-S5-C6-C7 177°; S5-C6-C7-C8 -105°; S5-C6-C9-O10 -84°, 3.58
- 5: C1-C2-C3-C4 176°; C3-C4-S5-C6 154°; C4-S5-C6-C7 71°; S5-C6-C7-C8 -115°; S5-C6-C9-O10 -63°, 3.72

C=C/C=C/S[C@@H](C=C)CN

- 1: C1-C2-C3-C4 179°; C3-C4-S5-C6 -148°; C4-S5-C6-C7 -62°; S5-C6-C7-C8 119°; S5-C6-C9-N10 63°, 0.00
- 2: C1-C2-C3-C4 -180°; C3-C4-S5-C6 180°; C4-S5-C6-C7 62°; S5-C6-C7-C8 -122°; S5-C6-C9-N10 173°, 2.99
- 3: C1-C2-C3-C4 -179°; C3-C4-S5-C6 149°; C4-S5-C6-C7 62°; S5-C6-C7-C8 -117°; S5-C6-C9-N10 -63°, 4.29
- 4: C1-C2-C3-C4 180°; C3-C4-S5-C6 -170°; C4-S5-C6-C7 143°; S5-C6-C7-C8 117°; S5-C6-C9-N10 62°, 6.59
- 5: C1-C2-C3-C4 179°; C3-C4-S5-C6 -154°; C4-S5-C6-C7 -51°; S5-C6-C7-C8 134°; S5-C6-C9-N10 -59°, 6.90

C=C/C=C\S[C@@H](C=C)CN

- 1: C1-C2-C3-C4 -176°; C3-C4-S5-C6 -153°; C4-S5-C6-C7 -63°; S5-C6-C7-C8 120°; S5-C6-C9-N10 62°, 0.00
- 2: C1-C2-C3-C4 -179°; C3-C4-S5-C6 -180°; C4-S5-C6-C7 70°; S5-C6-C7-C8 -118°; S5-C6-C9-N10 69°, 3.33
- 3: C1-C2-C3-C4 -175°; C3-C4-S5-C6 -153°; C4-S5-C6-C7 -62°; S5-C6-C7-C8 110°; S5-C6-C9-N10 167°, 4.44
- 4: C1-C2-C3-C4 176°; C3-C4-S5-C6 152°; C4-S5-C6-C7 172°; S5-C6-C7-C8 -123°; S5-C6-C9-N10 175°, 4.47
- 5: C1-C2-C3-C4 -179°; C3-C4-S5-C6 177°; C4-S5-C6-C7 69°; S5-C6-C7-C8 10°; S5-C6-C9-N10 -62°, 5.63